# Electron affinities of radicals (calculated, gas phase, 298.15 K, ±0.5 kcal/mol)

radical	anion	electron affinity (kcal/mol)
CC(C)(C)C[N]C(=O)OCCl	CC(C)(C)C[N-]C(=O)OCCl	72.8